Geometry and vibrations (calculated, gas phase, Å, at the energy minimum)

CCc1ncc(N)cn1, C6H9N3:

18
CCc1ncc(N)cn1 C6H9N3
H -1.21 -0.85 -2.38
H -2.49 1.04 -1.34
C 1.53 0.35 0.79
H -1.18 2.15 -1.76
H 2.44 0.90 1.02
H 0.10 0.27 -2.78
C -0.21 -1.13 1.33
N -0.73 -0.97 0.11
C 0.95 -0.49 1.74
H -2.13 1.38 -3.04
C -0.70 0.07 -2.08
H 2.45 -0.45 3.10
H -0.73 -1.81 2.00
C -1.69 1.23 -2.06
N 1.02 0.53 -0.43
N 1.46 -0.62 3.03
C -0.09 -0.15 -0.72
H 1.21 -1.48 3.48

Harmonic vibrations (cm^-1): 19, 90, 221, 224, 233, 317, 406, 413, 420, 499, 547, 646, 656, 756, 797, 813, 862, 927, 959, 998, 1055, 1061, 1093, 1123, 1215, 1266, 1293, 1319, 1326, 1377, 1408, 1454, 1482, 1494, 1506, 1520, 1607, 1638, 1667, 3040, 3069, 3111, 3122, 3132, 3147, 3149, 3563, 3663
Zero-point energy: 4.073 eV
Entropy at 298.15 K (vibrations below 60 cm^-1 counted as 60): 379.3 J/(mol K)
Rotational constants (GHz): 4.625, 1.015, 0.900

C[SiH2]Cc1ccccc1, C8H12Si:

21
C[SiH2]Cc1ccccc1 C8H12Si
H 3.57 -0.92 0.37
H 2.26 -2.05 0.71
Si 1.74 0.20 1.59
H 2.02 1.58 1.14
H -2.29 0.56 -3.22
C -1.00 -0.98 -0.48
C -0.77 0.13 0.34
H -0.76 -1.97 -0.11
H -0.34 -1.02 2.09
C 2.49 -1.03 0.40
H 2.32 0.02 2.94
H -0.91 2.27 0.46
C -1.63 1.55 -1.43
H -1.73 -1.70 -2.36
C -1.86 0.44 -2.23
H 2.09 -0.88 -0.60
C -0.13 -0.03 1.69
C -1.55 -0.82 -1.75
H -0.53 0.70 2.39
C -1.09 1.40 -0.16
H -1.88 2.54 -1.79

Harmonic vibrations (cm^-1): 35, 63, 95, 166, 184, 258, 340, 410, 468, 487, 543, 614, 630, 653, 693, 710, 739, 793, 827, 841, 858, 894, 917, 929, 968, 985, 1002, 1018, 1050, 1079, 1136, 1172, 1183, 1200, 1242, 1292, 1328, 1362, 1454, 1467, 1468, 1487, 1531, 1629, 1651, 2226, 2233, 3035, 3039, 3092, 3118, 3126, 3168, 3170, 3186, 3194, 3207
Zero-point energy: 4.689 eV
Entropy at 298.15 K (vibrations below 60 cm^-1 counted as 60): 407.3 J/(mol K)
Rotational constants (GHz): 2.719, 0.840, 0.758

CC(=O)OC[C@@H](C)CC(C)C, C9H18O2:

29
CC(=O)OC[C@@H](C)CC(C)C C9H18O2
O -0.99 -0.90 2.35
H -0.50 2.93 -2.75
H -0.90 -2.34 4.50
H -2.28 -0.58 -0.78
H 2.08 0.28 -3.15
H -1.51 -1.94 0.05
C -0.18 1.20 -0.67
C 1.70 0.33 -2.13
H 1.63 -0.69 -1.75
H -0.43 -3.34 3.14
O 1.20 -0.74 2.84
H 0.61 -0.58 0.24
H 0.81 2.33 -3.78
H 1.18 3.04 -2.21
C 0.14 -1.30 2.95
H -0.20 0.97 1.98
C -0.36 -0.10 0.11
H 0.51 1.84 -0.12
C -1.32 -1.07 -0.58
H 0.81 -2.80 4.30
H -1.87 0.67 1.45
C -0.10 -2.53 3.78
H -0.92 -1.42 -1.53
C -0.87 0.25 1.50
C 0.35 1.04 -2.10
H -1.14 1.72 -0.71
H 2.43 0.86 -1.52
H -0.37 0.45 -2.67
C 0.46 2.41 -2.75

Harmonic vibrations (cm^-1): 38, 45, 48, 81, 82, 115, 155, 228, 233, 254, 270, 282, 322, 333, 398, 417, 432, 473, 544, 613, 671, 822, 843, 858, 894, 932, 942, 946, 977, 1002, 1003, 1055, 1072, 1078, 1118, 1172, 1196, 1202, 1205, 1268, 1279, 1305, 1324, 1352, 1374, 1394, 1400, 1407, 1408, 1416, 1423, 1430, 1480, 1481, 1488, 1492, 1496, 1501, 1506, 1511, 1513, 1518, 1797, 2996, 3023, 3025, 3029, 3030, 3042, 3059, 3066, 3069, 3097, 3103, 3106, 3109, 3113, 3123, 3128, 3141, 3182
Zero-point energy: 7.089 eV
Entropy at 298.15 K (vibrations below 60 cm^-1 counted as 60): 489.3 J/(mol K)
Rotational constants (GHz): 2.310, 0.459, 0.441

O=C=C/C=C/CCO, C6H8O2:

16
O=C=C/C=C/CCO C6H8O2
C -1.37 1.89 2.62
H 1.19 -0.37 -2.45
H -1.76 2.25 0.64
C -1.31 1.55 1.34
C -0.68 0.32 0.89
O -1.42 2.18 3.74
C 1.39 -0.99 -1.57
H -1.02 0.59 -1.16
H -0.26 -0.33 1.65
H 0.29 -1.95 0.00
C 0.08 -1.31 -0.85
H -0.57 -1.86 -1.54
H 1.86 -1.91 -1.91
H 1.87 0.37 -0.29
O 2.32 -0.37 -0.71
C -0.60 -0.06 -0.40

Harmonic vibrations (cm^-1): 43, 101, 118, 156, 199, 285, 344, 384, 429, 504, 512, 601, 643, 814, 876, 916, 981, 1005, 1075, 1098, 1128, 1159, 1211, 1230, 1289, 1332, 1354, 1380, 1430, 1431, 1480, 1521, 1700, 2183, 3004, 3035, 3090, 3106, 3136, 3157, 3206, 3804
Zero-point energy: 3.499 eV
Entropy at 298.15 K (vibrations below 60 cm^-1 counted as 60): 388.2 J/(mol K)
Rotational constants (GHz): 5.597, 0.743, 0.692

O=C=C/C=C\CCO, C6H8O2:

16
O=C=C/C=C\CCO C6H8O2
H 0.96 -1.91 -0.58
O 0.55 1.69 -1.07
C -0.59 -0.46 -1.20
H 1.09 -1.39 1.72
O -0.24 0.55 4.23
H -1.47 -0.04 -0.71
C 0.14 0.65 -1.94
H -0.53 1.12 -2.66
C -0.31 0.38 3.09
C -0.39 0.19 1.78
H -1.05 0.87 1.25
C 0.31 -1.14 -0.20
H 0.99 0.24 -2.49
C 0.39 -0.83 1.10
H 1.11 1.28 -0.39
H -0.95 -1.20 -1.92

Harmonic vibrations (cm^-1): 49, 86, 122, 154, 234, 266, 390, 406, 514, 521, 567, 622, 642, 750, 858, 900, 979, 1006, 1032, 1090, 1128, 1149, 1203, 1236, 1285, 1337, 1355, 1384, 1424, 1465, 1493, 1519, 1683, 2181, 3012, 3044, 3093, 3107, 3160, 3180, 3211, 3802
Zero-point energy: 3.511 eV
Entropy at 298.15 K (vibrations below 60 cm^-1 counted as 60): 385.2 J/(mol K)
Rotational constants (GHz): 4.453, 0.954, 0.844

COc1cnc(CN)cn1, C6H9N3O:

19
COc1cnc(CN)cn1 C6H9N3O
N 0.21 2.96 1.73
H 0.65 3.76 2.17
H -0.06 -3.55 -1.37
N 0.06 -1.38 0.10
C -1.09 -3.23 -1.40
H -1.17 0.68 -2.24
H -0.26 3.30 0.91
H 1.14 -0.74 1.75
H 1.67 1.55 2.21
H 2.03 2.44 0.73
C 0.58 0.92 0.51
C 0.63 -0.42 0.85
C -0.64 0.38 -1.34
H -1.54 -3.37 -0.42
H -1.64 -3.77 -2.15
O -1.17 -1.86 -1.79
C 1.23 1.99 1.32
C -0.57 -0.98 -0.98
N -0.07 1.31 -0.61

Harmonic vibrations (cm^-1): 47, 88, 132, 191, 210, 242, 277, 351, 405, 433, 470, 556, 625, 649, 757, 799, 870, 875, 918, 946, 1026, 1041, 1064, 1079, 1160, 1186, 1208, 1216, 1275, 1300, 1319, 1344, 1391, 1442, 1476, 1495, 1510, 1515, 1523, 1594, 1644, 1653, 2987, 3057, 3084, 3135, 3173, 3184, 3190, 3498, 3586
Zero-point energy: 4.227 eV
Entropy at 298.15 K (vibrations below 60 cm^-1 counted as 60): 399.8 J/(mol K)
Rotational constants (GHz): 4.391, 0.724, 0.647